## Proton affinities, calculated (gas phase, 298.15 K, machine-learned potential, ±0.02 eV)

### CC(=O)c1ccc2nc(C3CC3)[nH]c2c1

ion formed: atom, proton affinity (eV)
CC(=O)c1ccc2[nH+]c(C3CC3)[nH]c2c1: N, 9.956

### CC(C)(C)CC=CCS(C)(=O)=O

CC(C)(C)CC=CCS(C)(=O)=[OH+]: O, 8.656

### CCC(Cl)CC#N

CCC(Cl)CC#[NH+]: N, 8.177

### COC(=N)CO

COC(=[NH2+])CO: N, 9.722
C[OH+]C(=N)CO: O, 8.090

### O=C(Cc1ccc(F)cc1)OP(=O)(O)O

O=C(Cc1ccc(F)cc1)OP(O)(O)=[OH+]: O, 8.849
O=P(O)(O)OC(=[OH+])Cc1ccc(F)cc1: O, 8.611

### O=C(CC1CO1)C(O)c1ccc([N+](=O)[O-])cc1

O=[N+]([O-])c1ccc(C(O)C(=[OH+])CC2CO2)cc1: O, 8.692
O=C(CC1C[OH+]1)C(O)c1ccc([N+](=O)[O-])cc1: O, 8.686
O=C(CC1CO1)C([OH2+])c1ccc([N+](=O)[O-])cc1: O, 8.329

### CC(=O)c1cccc(C(=O)CN)c1

CC(=O)c1cccc(C(=O)C[NH3+])c1: N, 9.615
CC(=O)c1cccc(C(=[OH+])CN)c1: O, 9.387
CC(=[OH+])c1cccc(C(=O)CN)c1: O, 8.792

### CC(=O)NCNCC1CC1

CC(=O)NC[NH2+]CC1CC1: N, 10.073
CC(=[OH+])NCNCC1CC1: O, 9.788

### NCc1cccc(NCC(=O)O)c1

[NH3+]Cc1cccc(NCC(=O)O)c1: N, 9.878
NCc1cccc([NH2+]CC(=O)O)c1: N, 9.548

### CC(CO)CC#N

CC(CO)CC#[NH+]: N, 8.393
CC(C[OH2+])CC#N: O, 8.270

### C=NOC(=O)CCC(=O)O

C=NOC(=[OH+])CCC(=O)O: O, 9.129
C=[NH+]OC(=O)CCC(=O)O: N, 8.967

### CC1CC(NO)N(C)CC1B(O)O

CC1CC(NO)[NH+](C)CC1B(O)O: N, 10.068
CC1CC([NH2+]O)N(C)CC1B(O)O: N, 9.339
CC1CC(NO)N(C)CC1B(O)[OH2+]: O, 7.832